Vibrations (calculated, gas phase, harmonic):

**O[C@@H](c1cccnn1)[C@@]12CO[C@@H]3CC[C@@H]3[C@@H]1CSCN2, C14H19N3O2S**

Vibrational wavenumbers, cm⁻¹: 35, 46, 74, 97, 125, 132, 178, 193, 223, 237, 257, 260, 314, 329, 339, 356, 377, 407, 424, 435, 475, 514, 534, 559, 580, 644, 645, 668, 684, 707, 713, 722, 760, 768, 789, 796, 828, 850, 861, 882, 910, 918, 948, 955, 962, 973, 1009, 1031, 1039, 1048, 1068, 1074, 1099, 1112, 1120, 1122, 1125, 1145, 1148, 1162, 1182, 1188, 1207, 1215, 1244, 1249, 1256, 1265, 1273, 1287, 1290, 1294, 1310, 1314, 1332, 1353, 1363, 1368, 1378, 1394, 1413, 1433, 1453, 1473, 1476, 1481, 1484, 1492, 1497, 1502, 1602, 1629, 3018, 3023, 3027, 3037, 3042, 3051, 3056, 3074, 3094, 3096, 3109, 3115, 3134, 3160, 3194, 3211, 3238, 3529, 3633
Zero-point energy: 857.3 kJ/mol
Entropy at 298.15 K (vibrations below 60 cm^-1 counted as 60): 537.9 J/(mol K)
Rotational constants (GHz): 0.572, 0.234, 0.205

**O[C@@H](c1cccnn1)[C@@]12CO[C@@H]3CC[C@@H]3[C@H]1CSCN2, C14H19N3O2S**

Vibrational wavenumbers, cm⁻¹: 25, 44, 82, 91, 119, 151, 195, 202, 222, 246, 253, 285, 310, 324, 342, 374, 387, 411, 441, 449, 466, 513, 531, 555, 578, 629, 636, 654, 678, 690, 693, 755, 766, 769, 774, 808, 855, 865, 896, 913, 926, 939, 944, 953, 962, 988, 1013, 1014, 1028, 1037, 1052, 1065, 1085, 1094, 1121, 1127, 1136, 1144, 1167, 1173, 1181, 1184, 1198, 1204, 1220, 1241, 1256, 1262, 1265, 1272, 1278, 1293, 1296, 1307, 1314, 1332, 1346, 1373, 1390, 1400, 1415, 1423, 1453, 1469, 1478, 1486, 1504, 1505, 1511, 1516, 1601, 1626, 3021, 3024, 3042, 3046, 3068, 3082, 3085, 3088, 3098, 3099, 3104, 3110, 3124, 3145, 3193, 3208, 3227, 3496, 3724
Zero-point energy: 858.5 kJ/mol
Entropy at 298.15 K (vibrations below 60 cm^-1 counted as 60): 534.5 J/(mol K)
Rotational constants (GHz): 0.502, 0.273, 0.202

**O[C@@H](c1cccnn1)[C@@]12CO[C@@H]3CC[C@H]3[C@@H]1CSCN2, C14H19N3O2S**

Vibrational wavenumbers, cm⁻¹: 37, 61, 76, 100, 117, 150, 190, 201, 216, 244, 275, 283, 304, 307, 343, 363, 379, 393, 417, 465, 475, 520, 530, 555, 622, 636, 640, 657, 679, 691, 726, 734, 748, 777, 792, 816, 824, 849, 856, 873, 900, 939, 955, 963, 968, 1012, 1019, 1030, 1053, 1062, 1067, 1077, 1087, 1098, 1113, 1127, 1133, 1144, 1152, 1171, 1177, 1190, 1198, 1206, 1227, 1238, 1254, 1259, 1268, 1281, 1285, 1309, 1316, 1320, 1330, 1342, 1354, 1369, 1401, 1430, 1434, 1444, 1449, 1470, 1472, 1478, 1491, 1493, 1498, 1515, 1601, 1624, 2968, 3006, 3038, 3039, 3051, 3067, 3072, 3072, 3081, 3122, 3127, 3130, 3139, 3150, 3193, 3207, 3221, 3527, 3581
Zero-point energy: 858.3 kJ/mol
Entropy at 298.15 K (vibrations below 60 cm^-1 counted as 60): 534.4 J/(mol K)
Rotational constants (GHz): 0.537, 0.246, 0.236